Conformers (computed, isolated molecules, atoms numbered as in the SMILES, hydrogens last, from a machine-learned potential, ±0.4 kJ/mol):

CC(=O)O[C@H]1C(=O)OC[C@@H]1c1ccc(Cl)cc1:

conformer	shape	ΔE (kJ/mol)
1	C1-C2-O4-C5 -175°; C2-O4-C5-C6 117°; C9-C10-C11-C12 -106°	0.00
2	C1-C2-O4-C5 -176°; C2-O4-C5-C6 117°; C9-C10-C11-C12 73°	0.03
3	C1-C2-O4-C5 -175°; C2-O4-C5-C6 100°; C9-C10-C11-C12 -63°	0.21
4	C1-C2-O4-C5 -178°; C2-O4-C5-C6 168°; C9-C10-C11-C12 157°	1.60

CCCC(C)(C)C#N:

conformer	shape	ΔE (kJ/mol)
1	C1-C2-C3-C4 175°; C2-C3-C4-C5 -179°	0.00
2	C1-C2-C3-C4 -180°; C2-C3-C4-C5 62°	4.30
3	C1-C2-C3-C4 63°; C2-C3-C4-C5 169°	6.79
4	C1-C2-C3-C4 96°; C2-C3-C4-C5 -58°	9.16
5	C1-C2-C3-C4 -65°; C2-C3-C4-C5 80°	15.01

C#CC(C)(C)CC(C)(C)C:

conformer	shape	ΔE (kJ/mol)
1	C2-C3-C6-C7 -72°; C3-C6-C7-C8 167°	0.00
2	C2-C3-C6-C7 -168°; C3-C6-C7-C8 -49°	6.92

C[C@H](c1ccccc1)c1[nH]cnc1/C=N\O:

conformer	shape	ΔE (kJ/mol)
1	C1-C2-C3-C4 157°; C1-C2-C9-N10 94°; N12-C13-C14-N15 -1°; C14-N15-O16-H29 0°; hydrogen bond O16-H···N12 1.81 Å	0.00
2	C1-C2-C3-C4 -14°; C1-C2-C9-N10 92°; N12-C13-C14-N15 0°; C14-N15-O16-H29 0°; hydrogen bond O16-H···N12 1.81 Å	0.15
3	C1-C2-C3-C4 88°; C1-C2-C9-N10 13°; N12-C13-C14-N15 -1°; C14-N15-O16-H29 0°; hydrogen bond O16-H···N12 1.81 Å	5.02
4	C1-C2-C3-C4 -77°; C1-C2-C9-N10 177°; N12-C13-C14-N15 0°; C14-N15-O16-H29 0°; hydrogen bond O16-H···N12 1.77 Å	5.49
5	C1-C2-C3-C4 -15°; C1-C2-C9-N10 80°; N12-C13-C14-N15 -153°; C14-N15-O16-H29 176°	6.27